Geometry and vibrations (calculated, isolated molecules, Å, at the energy minimum)

CC(=O)OC(=O)/C=C\[C@@H](O)C(N)=O, C7H9NO5:

22
CC(=O)OC(=O)/C=C\[C@@H](O)C(N)=O
C 0.142 3.096 -0.262
H 0.535 4.452 1.326
H -1.411 -2.304 -2.611
H 1.950 3.956 0.411
H -1.187 0.360 1.943
C -0.607 -0.127 1.173
O -0.811 -4.046 -0.889
H 0.410 -4.178 0.616
C 0.902 4.238 0.326
O 0.470 0.430 -0.888
O 0.867 -3.402 0.980
H 1.176 -1.736 -0.175
O -0.401 3.052 -1.318
H 0.801 5.107 -0.314
C -0.467 -1.459 1.175
H -0.495 -1.045 -1.815
C 0.020 0.753 0.182
C 0.359 -2.316 0.256
O 0.090 2.039 0.653
H -0.964 -2.027 1.952
N -0.873 -1.978 -1.829
C -0.506 -2.865 -0.892

Vibrational wavenumbers, cm⁻¹: 25, 47, 64, 70, 119, 124, 134, 167, 227, 290, 311, 340, 384, 406, 430, 464, 513, 536, 571, 614, 625, 675, 703, 735, 762, 831, 874, 908, 923, 1014, 1023, 1072, 1080, 1125, 1139, 1151, 1225, 1243, 1258, 1333, 1371, 1409, 1439, 1453, 1478, 1485, 1631, 1680, 1763, 1770, 1872, 3065, 3072, 3142, 3176, 3186, 3212, 3548, 3654, 3709
Zero-point energy: 103.9 kcal/mol
Entropy at 298.15 K (vibrations below 60 cm^-1 counted as 60): 487.8 J/(mol K)
Rotational constants (GHz): 2.031, 0.364, 0.329

COc1cc2cccc(C#N)c2[nH]1, C10H8N2O:

21
COc1cc2cccc(C#N)c2[nH]1
C 0.636 -0.619 0.033
O -2.720 -0.466 -0.805
C 1.536 1.515 0.718
C 2.937 -0.469 0.662
H 3.609 1.476 1.246
N 2.024 -3.781 -0.274
H -0.744 -2.094 -0.642
H 1.425 2.572 0.912
C -1.487 -0.129 -0.414
N -0.561 -1.141 -0.386
C 0.448 0.759 0.276
H -1.419 2.008 0.056
C 2.765 0.895 0.905
H -4.590 0.206 -1.134
C 1.867 -1.247 0.220
H -3.312 1.391 -1.503
H -3.737 1.037 0.191
C 1.990 -2.646 -0.044
C -3.641 0.617 -0.810
C -0.927 1.055 -0.018
H 3.899 -0.936 0.812

Vibrational wavenumbers, cm⁻¹: 77, 100, 123, 151, 200, 214, 247, 338, 350, 393, 423, 432, 518, 534, 563, 604, 615, 633, 673, 736, 752, 752, 802, 878, 913, 978, 1002, 1021, 1077, 1086, 1181, 1188, 1188, 1228, 1246, 1265, 1323, 1356, 1387, 1465, 1476, 1493, 1502, 1516, 1535, 1621, 1639, 1670, 2273, 3037, 3111, 3175, 3188, 3203, 3216, 3274, 3664
Zero-point energy: 100.9 kcal/mol
Entropy at 298.15 K (vibrations below 60 cm^-1 counted as 60): 427.0 J/(mol K)
Rotational constants (GHz): 1.412, 0.599, 0.422

C=C[C@@H]1C=CCC[C@H]1CC, C10H16:

26
C=C[C@@H]1C=CCC[C@H]1CC
C -0.983 -1.306 -0.399
H -3.086 -1.610 -0.006
H 2.077 3.565 0.648
C -1.671 1.327 0.296
H -2.098 -1.541 1.432
H 0.297 -0.552 1.135
C 2.054 -2.066 -0.297
H 1.305 -0.643 -1.732
H 0.681 1.871 1.688
H 2.193 0.072 -0.404
H 3.028 -2.204 -0.765
C -0.249 1.075 -0.142
H -3.538 0.637 0.931
H -0.677 -2.351 -0.351
H 1.449 3.079 -1.021
H -0.161 1.315 -1.209
H -1.966 2.365 0.395
H -1.205 -1.084 -1.448
H 1.415 -2.884 -0.626
C 1.468 -0.706 -0.652
C 0.153 -0.396 0.058
C 1.439 2.930 0.051
C 0.671 1.996 0.609
C -2.548 0.364 0.586
H 2.187 -2.159 0.782
C -2.234 -1.095 0.441

Vibrational wavenumbers, cm⁻¹: 67, 72, 86, 152, 208, 242, 263, 275, 359, 388, 408, 469, 472, 567, 678, 688, 743, 774, 860, 876, 912, 934, 957, 976, 990, 1009, 1010, 1023, 1068, 1074, 1103, 1138, 1148, 1157, 1215, 1226, 1259, 1281, 1290, 1306, 1320, 1337, 1362, 1379, 1394, 1397, 1416, 1427, 1459, 1483, 1495, 1498, 1508, 1516, 1687, 1700, 2981, 2995, 3014, 3019, 3024, 3036, 3064, 3071, 3088, 3109, 3118, 3132, 3143, 3148, 3170, 3232
Zero-point energy: 147.9 kcal/mol
Entropy at 298.15 K (vibrations below 60 cm^-1 counted as 60): 420.5 J/(mol K)
Rotational constants (GHz): 1.369, 1.318, 0.718

COc1c[nH]c2cc(F)ccc12, C9H8FNO:

20
COc1c[nH]c2cc(F)ccc12
C 0.940 0.246 0.541
C -0.337 -0.277 0.161
H 3.486 0.244 1.144
C -1.799 -0.054 -1.799
C -0.620 0.253 -1.115
C -2.663 -0.905 -1.150
H 0.497 1.564 -2.337
H -1.043 -1.549 1.754
H 2.682 1.641 1.903
H 3.138 0.232 2.889
H 2.290 1.621 -0.571
C 1.385 1.051 -0.471
F -3.814 -1.237 -1.767
C -2.422 -1.453 0.114
H -2.040 0.337 -2.776
H -3.159 -2.115 0.544
C 2.779 0.553 1.918
N 0.427 1.051 -1.481
O 1.523 -0.063 1.722
C -1.251 -1.138 0.777

Vibrational wavenumbers, cm⁻¹: 73, 138, 165, 190, 208, 248, 312, 314, 363, 419, 446, 482, 557, 587, 609, 629, 699, 728, 757, 790, 816, 817, 844, 959, 969, 1040, 1100, 1124, 1163, 1169, 1186, 1217, 1256, 1291, 1332, 1358, 1378, 1450, 1482, 1498, 1500, 1517, 1546, 1620, 1645, 1679, 3012, 3075, 3160, 3203, 3213, 3220, 3280, 3705
Zero-point energy: 96.6 kcal/mol
Entropy at 298.15 K (vibrations below 60 cm^-1 counted as 60): 408.6 J/(mol K)
Rotational constants (GHz): 2.537, 0.572, 0.468

C=CCC(=O)O[C@@H](C=C)[N+](=O)[O-], C7H9NO4:

21
C=CCC(=O)O[C@@H](C=C)[N+](=O)[O-]
C 0.417 0.223 -3.292
O -1.271 3.334 -1.220
H 1.273 -3.215 2.479
C 0.041 1.420 -1.145
H -0.295 -0.738 3.382
C 0.106 -1.474 2.698
H 0.306 -1.995 0.620
O 0.245 1.072 1.439
C 0.854 -2.476 3.151
H 1.066 -2.586 4.204
H 0.774 2.040 -0.633
C -0.233 -1.292 1.254
O -2.207 1.549 -0.408
H 0.389 -0.734 -2.794
H 0.581 0.240 -4.359
H -1.299 -1.465 1.075
H 0.280 2.322 -3.112
O -0.037 0.149 -0.598
C 0.257 1.359 -2.621
N -1.278 2.162 -0.891
C 0.030 0.104 0.770

Vibrational wavenumbers, cm⁻¹: 32, 41, 63, 88, 92, 105, 127, 211, 240, 326, 348, 353, 416, 475, 551, 580, 604, 631, 656, 755, 817, 915, 920, 940, 950, 969, 972, 1005, 1019, 1022, 1053, 1142, 1170, 1201, 1248, 1310, 1320, 1323, 1358, 1396, 1400, 1451, 1454, 1472, 1638, 1698, 1702, 1831, 3035, 3104, 3118, 3147, 3168, 3185, 3204, 3242, 3265
Zero-point energy: 99.9 kcal/mol
Entropy at 298.15 K (vibrations below 60 cm^-1 counted as 60): 470.7 J/(mol K)
Rotational constants (GHz): 1.745, 0.528, 0.447